Bonds broken and formed (computed, isolated molecules, 298.15 K, bond dissociation enthalpies in kcal/mol, ±0.6 kcal/mol)

COC(=O)c1ccccc1C=O + C → COC(=O)c1c(C)cccc1C=O + [H][H]: ΔH 10.8 kcal/mol
  broken: C-H in COC(=O)c1ccccc1C=O 113.6, C-H in C 104.7
  formed: C-C in COC(=O)c1c(C)cccc1C=O 103.4, H-H in [H][H] 104.1